Computed heats of reaction (gas phase, 298.15 K, machine-learned potential, ±3 kJ/mol)

reaction	type	heat of reaction (kJ/mol)
C=CC1(SC)CCNC1 + O → CSC1(CCO)CCNC1	addition of water to the C=C bond	-39
C=CC1CC(C(=O)O)N1 + CN → C=CC1CC(C(=O)NC)N1 + O	condensation of the acid with methylamine	-38
C=CC1CC(C(N)=O)N1 + C → C=C + CC1CC(C(N)=O)N1	exchange of groups with methane	19
C=CC1CC(OC)CN1 + ClCl → C=CC1NCC(OC)C1Cl + Cl	chlorination of a saturated carbon	-128
C=CC1CC1NN + Br → CC(Br)C1CC1NN	addition of hydrogen bromide to the C=C bond	-79
C=CC1CC2CCC2S1 + Br → BrCCC1CC2CCC2S1	addition of hydrogen bromide to the C=C bond	-72
C=CC1CCC(F)CO1 + C=CC=C → FC1CCC(C2CC=CCC2)OC1	Diels-Alder reaction with 1,3-butadiene	-169
C=CC1CCC(N)CO1 + O → NC1CCC(CCO)OC1	addition of water to the C=C bond	-49
C=CC1CCC1C=NO + Cl → CC(Cl)C1CCC1C=NO	addition of hydrogen chloride to the C=C bond	-76
C=CC1CCCC1NC + C → C=C + CNC1CCCC1C	exchange of groups with methane	21
C=CC1CCCCNC1 + C=CC=C → C1=CCC(C2CCCCNC2)CC1	Diels-Alder reaction with 1,3-butadiene	-155
C=CC1CCCCS1 + O → OCCC1CCCCS1	addition of water to the C=C bond	-35